**Heats of reaction, computed (gas phase, 298.15 K, from a machine-learned potential, ±3 kJ/mol)**

reaction	type	heat of reaction (kJ/mol)
2-mercaptofuran, Sc1ccco1 + chlorine, ClCl → Sc1occc1Cl + hydrogen chloride, Cl	chlorination of the aromatic ring	-106
2-mercaptofuran, Sc1ccco1 + chlorine, ClCl → Sc1ccc(Cl)o1 + hydrogen chloride, Cl	chlorination of the aromatic ring	-110
2-mercaptofuran, Sc1ccco1 + nitric acid, O[N+](=O)[O-] → O=[N+]([O-])c1coc(S)c1 + water, O	nitration of the aromatic ring with nitric acid	-111
2-mercaptofuran, Sc1ccco1 + nitric acid, O[N+](=O)[O-] → O=[N+]([O-])c1ccc(S)o1 + water, O	nitration of the aromatic ring with nitric acid	-103
[N-]=[N+]=Cc1ccc(F)o1 + nitric acid, O[N+](=O)[O-] → [N-]=[N+]=Cc1oc(F)cc1[N+](=O)[O-] + water, O	nitration of the aromatic ring with nitric acid	-125
[N-]=[N+]=Cc1ccc(F)o1 + chlorine, ClCl → [N-]=[N+]=Cc1oc(F)cc1Cl + hydrogen chloride, Cl	chlorination of the aromatic ring	-110
[N-]=[N+]=Cc1ccc(F)o1 + chlorine, ClCl → [N-]=[N+]=Cc1cc(Cl)c(F)o1 + hydrogen chloride, Cl	chlorination of the aromatic ring	-101
[N-]=[N+]=Cc1ccc(F)o1 + nitric acid, O[N+](=O)[O-] → [N-]=[N+]=Cc1cc([N+](=O)[O-])c(F)o1 + water, O	nitration of the aromatic ring with nitric acid	-101
[N-]=[N+]=Cc1ccc(F)o1 + methane, C → diazomethane, C=[N+]=[N-] + Cc1ccc(F)o1	exchange of groups with methane	13
[N-]=[N+]=Cc1ccc(F)o1 + water, O → OCc1ccc(F)o1 + nitrogen, N#N	exchange of diazo nitrogen for water	-230
[N-]=[N+]=Cc1ccc(S)o1 + chlorine, ClCl → [N-]=[N+]=Cc1cc(Cl)c(S)o1 + hydrogen chloride, Cl	chlorination of the aromatic ring	-104
[N-]=[N+]=Cc1ccc(S)o1 + nitric acid, O[N+](=O)[O-] → [N-]=[N+]=Cc1cc([N+](=O)[O-])c(S)o1 + water, O	nitration of the aromatic ring with nitric acid	-117
[N-]=[N+]=Cc1ccc(S)o1 + water, O → OCc1ccc(S)o1 + nitrogen, N#N	exchange of diazo nitrogen for water	-225
[N-]=[N+]=Cc1ccc(S)o1 + methane, C → diazomethane, C=[N+]=[N-] + Cc1ccc(S)o1	exchange of groups with methane	17
[N-]=[N+]=Cc1ccc(S)o1 + chlorine, ClCl → [N-]=[N+]=Cc1oc(S)cc1Cl + hydrogen chloride, Cl	chlorination of the aromatic ring	-111
[N-]=[N+]=Cc1ccc(S)o1 + nitric acid, O[N+](=O)[O-] → [N-]=[N+]=Cc1oc(S)cc1[N+](=O)[O-] + water, O	nitration of the aromatic ring with nitric acid	-118
[N-]=[N+]=NC(=O)c1ccc(N)o1 + hydrogen, [H][H] → NC(=O)c1ccc(N)o1 + nitrogen, N#N	reduction of the azide with hydrogen	-348
[N-]=[N+]=NC(=O)c1ccc(N)o1 + nitric acid, O[N+](=O)[O-] → [N-]=[N+]=NC(=O)c1oc(N)cc1[N+](=O)[O-] + water, O	nitration of the aromatic ring with nitric acid	-81
[N-]=[N+]=NC(=O)c1ccc(N)o1 + acetylene, C#C → Nc1ccc(C(=O)n2ccnn2)o1	addition of acetylene to the azide	-248
[N-]=[N+]=NC(=O)c1ccc(N)o1 + methane, C → Cc1ccc(N)o1 + [N-]=[N+]=NC=O	exchange of groups with methane	45
[N-]=[N+]=NC(=O)c1ccc(N)o1 → Nc1ccc(N=C=O)o1 + nitrogen, N#N	rearrangement of the acyl azide to the isocyanate	-218
[N-]=[N+]=NC(=O)c1ccc(N)o1 + chlorine, ClCl → [N-]=[N+]=NC(=O)c1cc(Cl)c(N)o1 + hydrogen chloride, Cl	chlorination of the aromatic ring	-110
[N-]=[N+]=NC(=O)c1ccc(N)o1 + chlorine, ClCl → [N-]=[N+]=NC(=O)c1oc(N)cc1Cl + hydrogen chloride, Cl	chlorination of the aromatic ring	-102
[N-]=[N+]=NC(=O)c1ccc(N)o1 + nitric acid, O[N+](=O)[O-] → [N-]=[N+]=NC(=O)c1cc([N+](=O)[O-])c(N)o1 + water, O	nitration of the aromatic ring with nitric acid	-135
2-azidocarbonylfuran, [N-]=[N+]=NC(=O)c1ccco1 + chlorine, ClCl → [N-]=[N+]=NC(=O)c1cc(Cl)co1 + hydrogen chloride, Cl	chlorination of the aromatic ring	-105
2-azidocarbonylfuran, [N-]=[N+]=NC(=O)c1ccco1 → O=C=Nc1ccco1 + nitrogen, N#N	rearrangement of the acyl azide to the isocyanate	-231
2-azidocarbonylfuran, [N-]=[N+]=NC(=O)c1ccco1 + hydrogen, [H][H] → 2-carbamoylfuran, NC(=O)c1ccco1 + nitrogen, N#N	reduction of the azide with hydrogen	-356
2-azidocarbonylfuran, [N-]=[N+]=NC(=O)c1ccco1 + methane, C → 2-methylfuran, Cc1ccco1 + [N-]=[N+]=NC=O	exchange of groups with methane	31
2-azidocarbonylfuran, [N-]=[N+]=NC(=O)c1ccco1 + acetylene, C#C → O=C(c1ccco1)n1ccnn1	addition of acetylene to the azide	-245
2-azidocarbonylfuran, [N-]=[N+]=NC(=O)c1ccco1 + nitric acid, O[N+](=O)[O-] → [N-]=[N+]=NC(=O)c1ccc([N+](=O)[O-])o1 + water, O	nitration of the aromatic ring with nitric acid	-95
2-azidocarbonylfuran, [N-]=[N+]=NC(=O)c1ccco1 + chlorine, ClCl → [N-]=[N+]=NC(=O)c1ccc(Cl)o1 + hydrogen chloride, Cl	chlorination of the aromatic ring	-109
2-azidocarbonylfuran, [N-]=[N+]=NC(=O)c1ccco1 + nitric acid, O[N+](=O)[O-] → [N-]=[N+]=NC(=O)c1cc([N+](=O)[O-])co1 + water, O	nitration of the aromatic ring with nitric acid	-104
[N-]=[N+]=Nc1ccc([N+](=O)[O-])o1 + acetylene, C#C → O=[N+]([O-])c1ccc(-n2ccnn2)o1	addition of acetylene to the azide	-257
[N-]=[N+]=Nc1ccc([N+](=O)[O-])o1 + 3 hydrogen, [H][H] → [N-]=[N+]=Nc1ccc(N)o1 + 2 water, O	reduction of the nitro group with hydrogen	-476
[N-]=[N+]=Nc1ccc([N+](=O)[O-])o1 + hydrogen, [H][H] → Nc1ccc([N+](=O)[O-])o1 + nitrogen, N#N	reduction of the azide with hydrogen	-345
[N-]=[N+]=Nc1ccc([N+](=O)[O-])o1 + nitric acid, O[N+](=O)[O-] → [N-]=[N+]=Nc1oc([N+](=O)[O-])cc1[N+](=O)[O-] + water, O	nitration of the aromatic ring with nitric acid	-91
[N-]=[N+]=Nc1ccc([N+](=O)[O-])o1 + nitric acid, O[N+](=O)[O-] → [N-]=[N+]=Nc1cc([N+](=O)[O-])c([N+](=O)[O-])o1 + water, O	nitration of the aromatic ring with nitric acid	-65
[N-]=[N+]=Nc1ccc([N+](=O)[O-])o1 + chlorine, ClCl → [N-]=[N+]=Nc1cc(Cl)c([N+](=O)[O-])o1 + hydrogen chloride, Cl	chlorination of the aromatic ring	-96
[N-]=[N+]=Nc1ccc([N+](=O)[O-])o1 + chlorine, ClCl → [N-]=[N+]=Nc1oc([N+](=O)[O-])cc1Cl + hydrogen chloride, Cl	chlorination of the aromatic ring	-99